## Bond dissociation enthalpies of C=CC(OC)S(C)=O (calculated, isolated molecules, 298.15 K, some bonds left out, ±1.9 kJ/mol)

bond: radicals formed | bond dissociation enthalpy (kJ/mol)
C-H: [CH]=CC(OC)S(C)=O + [H] | 469
C-H: C=[C]C(OC)S(C)=O + [H] | 461
C-H: [CH2]S(=O)C(C=C)OC + [H] | 424
C-C: [CH]=C + CO[CH]S(C)=O | 409
C-H: [CH2]OC(C=C)S(C)=O + [H] | 408
C-H: C=C[C](OC)S(C)=O + [H] | 355
C-O: C=C[CH]S(C)=O + C[O] | 299
C-S: C=CC(OC)[S]=O + [CH3] | 232
C-S: C=C[CH]OC + C[S]=O | 149